Calculated positions (bohr), a relaxed molecule. Atoms in no particular order

atom x y z
C1 2.263 -3.924 -1.892
H2 0.624 0.014 3.187
H3 -2.729 3.287 -0.289
C4 -2.487 1.982 1.289
H5 3.947 3.166 2.192
C6 1.864 0.920 -0.667
S7 4.189 -1.494 -0.527
C8 2.270 3.162 1.028
C9 -4.139 -0.284 0.810
H10 1.058 1.220 -2.525
O11 -3.444 -2.448 0.721
O12 6.184 -0.899 -2.396
H13 -7.506 -1.149 0.204
H14 0.565 -4.169 -0.760
O15 -6.572 0.392 0.486
H16 1.716 4.983 0.292
H17 1.799 -3.360 -3.816
H18 3.392 -5.639 -1.919
H19 -3.230 2.954 2.951
C20 0.239 1.284 1.631

Bonds of each atom but hydrogen, with their lengths:
C1: S7 3.388, H14 2.055, H17 2.058, H18 2.053
C4: H3 2.062, C9 2.845, H19 2.064, C20 2.835
C6: S7 3.354, C8 2.840, H10 2.047, C20 2.838
S7: C1 3.388, C6 3.354, O12 2.798
C8: H5 2.041, C6 2.840, H16 2.041, C20 2.831
C9: C4 2.845, O11 2.275, O15 2.546
O11: C9 2.275
O12: S7 2.798
O15: C9 2.546, H13 1.824
C20: H2 2.045, C4 2.835, C6 2.838, C8 2.831

Double bonds: S7=O12, C9=O11

SMILES: C[S@@](=O)[C@@H]1C[C@H]1CC(=O)O

Atoms in the order of the SMILES: C1, S7, O12, C6, C8, C20, C4, C9, O11, O15